**Proton affinities, calculated (gas phase, 298.15 K, ±0.6 kcal/mol)**

**O=S(=O)(Cc1ccccc1)NCS**

{"ion_formed": "O=S(=O)(Cc1ccccc1)NC[SH2+]", "atom": "S", "proton_affinity_kcal_per_mol": 193.7}
{"ion_formed": "O=S(=[OH+])(Cc1ccccc1)NCS", "atom": "O", "proton_affinity_kcal_per_mol": 193.4}

**O=S(=O)(Cc1ccccc1)NCc1ccccc1**

{"ion_formed": "O=S(=[OH+])(Cc1ccccc1)NCc1ccccc1", "atom": "O", "proton_affinity_kcal_per_mol": 202.0}